Computed forces (±0.9 kJ/mol/Å), one bond to hydrogen stretched or pressed. Atoms in the order of the SMILES, hydrogens last

molecule,bond,relaxed length (Å),length (Å),"force on H, away from its neighbour (kJ/mol/Å)",energy above the relaxed shape (kJ/mol)
C#CC[C@H](C=O)CC1CCC1,C11–H24,1.088,1.197,-255.5,15.4
N#Cc1ccc([C@H]2C=CCCC2)cc1,C7–H17,1.095,1.204,-240.0,14.7